## Computed bonds broken and formed (isolated molecules, 298.15 K, bond dissociation enthalpies in kJ/mol, machine-learned potential, ±2 kJ/mol)

N#CC(=S)CCC(=O)O + hydrogen, [H][H] -> N#CC=S + propionic acid, CCC(=O)O
Broken: C-C in N#CC(=S)CCC(=O)O 346, H-H in hydrogen, [H][H] 435
Formed: C-H in N#CC=S 370, C-H in propionic acid, CCC(=O)O 426
ΔH = 781 - 796 = -15 kJ/mol